**Conformers, computed (gas phase, atoms numbered as in the SMILES, hydrogens last, machine-learned potential, ±0.4 kJ/mol)**

NS(=O)(=O)c1cc(CO)cc(COc2cccc3ccccc23)c1

conformer: shape | energy above the lowest (kJ/mol)
1: H25-N1-S2-O3 -2°; N1-S2-C5-C6 -92°; C6-C7-C8-O9 55°; C7-C8-O9-H30 60°; C10-C11-C12-O13 29° | 0.0
2: H25-N1-S2-O3 5°; N1-S2-C5-C6 -98°; C6-C7-C8-O9 178°; C7-C8-O9-H30 179°; C10-C11-C12-O13 156° | 0.8
3: H25-N1-S2-O3 -137°; N1-S2-C5-C6 91°; C6-C7-C8-O9 -43°; C7-C8-O9-H30 -58°; C10-C11-C12-O13 -162° | 1.7
4: H25-N1-S2-O3 128°; N1-S2-C5-C6 88°; C6-C7-C8-O9 -142°; C7-C8-O9-H30 62°; C10-C11-C12-O13 153° | 2.4
5: H25-N1-S2-O3 0°; N1-S2-C5-C6 -79°; C6-C7-C8-O9 14°; C7-C8-O9-H30 -171°; C10-C11-C12-O13 -152° | 6.3

C=C[C@@H](N/C=C/CC(=O)O)c1ccc(F)cc1

1: C1-C2-C3-N4 119°; C2-C3-N4-C5 -163°; C3-N4-C5-C6 -15°; C5-C6-C7-C8 -127°; C6-C7-C8-O9 -9° | 0.0
2: C1-C2-C3-N4 131°; C2-C3-N4-C5 -81°; C3-N4-C5-C6 16°; C5-C6-C7-C8 129°; C6-C7-C8-O9 10° | 5.1
3: C1-C2-C3-N4 120°; C2-C3-N4-C5 -175°; C3-N4-C5-C6 145°; C5-C6-C7-C8 -120°; C6-C7-C8-O9 -5° | 6.2
4: C1-C2-C3-N4 122°; C2-C3-N4-C5 -65°; C3-N4-C5-C6 -141°; C5-C6-C7-C8 -126°; C6-C7-C8-O9 -7° | 6.3
5: C1-C2-C3-N4 8°; C2-C3-N4-C5 -171°; C3-N4-C5-C6 22°; C5-C6-C7-C8 119°; C6-C7-C8-O9 68° | 7.3

C=C[C@@H](N/C=C\CC(=O)O)c1ccc(F)cc1

1: C1-C2-C3-N4 119°; C2-C3-N4-C5 -179°; C3-N4-C5-C6 166°; C5-C6-C7-C8 -73°; C6-C7-C8-O9 83°; hydrogen bond N4-H···O9 2.13 Å | 0.0
2: C1-C2-C3-N4 123°; C2-C3-N4-C5 -63°; C3-N4-C5-C6 -165°; C5-C6-C7-C8 73°; C6-C7-C8-O9 -81°; hydrogen bond N4-H···O9 2.10 Å | 0.9
3: C1-C2-C3-N4 117°; C2-C3-N4-C5 -69°; C3-N4-C5-C6 159°; C5-C6-C7-C8 -70°; C6-C7-C8-O9 84°; hydrogen bond N4-H···O9 2.11 Å | 1.9
4: C1-C2-C3-N4 6°; C2-C3-N4-C5 76°; C3-N4-C5-C6 158°; C5-C6-C7-C8 -70°; C6-C7-C8-O9 85°; hydrogen bond N4-H···O9 2.10 Å | 3.8
5: C1-C2-C3-N4 120°; C2-C3-N4-C5 -179°; C3-N4-C5-C6 147°; C5-C6-C7-C8 69°; C6-C7-C8-O9 -90°; hydrogen bond N4-H···O9 2.24 Å | 4.3

O[N@@]1C[C@@H]1C(F)F

1: H8-O1-N2-C3 155°; C3-C4-C5-F6 -156° | 0.0
2: H8-O1-N2-C3 158°; C3-C4-C5-F6 -25° | 4.6